Computed reaction energies (isolated molecules, 298.15 K, from a machine-learned potential, ±4 kJ/mol)

| reaction | type | reaction enthalpy (kJ/mol) | Gibbs energy of reaction (kJ/mol) |
| --- | --- | --- | --- |
| Cc1nc(NC(=O)c2cccnc2)n(C(F)F)c1CO = Cc1nc(NC(=O)c2cccnc2)n(C(F)F)c1C=O + hydrogen ([H][H]) | loss of hydrogen from the alcohol | 67 | 29 |
| Cc1nc(NC(=O)c2cccnc2)n(C(F)F)c1CO + nitric acid (O[N+](=O)[O-]) = Cc1nc(NC(=O)c2ccc([N+](=O)[O-])nc2)n(C(F)F)c1CO + water (O) | nitration of the aromatic ring with nitric acid | -103 | -96 |
| Cc1nc(NC(=O)c2cccnc2)n(C(F)F)c1CO + methane (C) = 3-methylpyridine (Cc1cccnc1) + Cc1nc(NC=O)n(C(F)F)c1CO | exchange of groups with methane | 30 | 12 |
| Cc1nc(NC(C)c2cccc3cccc(CCO)c23)no1 + methane (C) = CCc1cccc2cccc(C(C)Nc3noc(C)n3)c12 + methanol (CO) | exchange of groups with methane | 37 | 24 |
| Cc1nc(NC(C)c2cccc3cccc(CCO)c23)no1 + chlorine (ClCl) = Cc1nc(NC(C)c2cccc3cccc(C(Cl)CO)c23)no1 + hydrogen chloride (Cl) | chlorination of a saturated carbon | -118 | -117 |
| Cc1nc(NC(C)c2cccc3cccc(CCO)c23)no1 = C=Cc1cccc2cccc(C(C)Nc3noc(C)n3)c12 + water (O) | loss of water | 31 | -19 |
| Cc1nc(OCc2cnns2)n[nH]1 + chlorine (ClCl) = Cc1nc(OC(Cl)c2cnns2)n[nH]1 + hydrogen chloride (Cl) | chlorination of a saturated carbon | -120 | -118 |
| Cc1nc(OCc2cnns2)n[nH]1 + chlorine (ClCl) = Cc1nc(OCc2snnc2Cl)n[nH]1 + hydrogen chloride (Cl) | chlorination of the aromatic ring | -115 | -111 |
| Cc1nc(OCc2cnns2)n[nH]1 + chlorine (ClCl) = ClCc1nc(OCc2cnns2)n[nH]1 + hydrogen chloride (Cl) | chlorination of a saturated carbon | -106 | -101 |
| Cc1nc2c(C(Br)=NOC(=O)O)onc2nc1[N+](=O)[O-] + methanol (CO) = COC(=O)ON=C(Br)c1onc2nc([N+](=O)[O-])c(C)nc12 + water (O) | esterification with methanol | -16 | -12 |
| Cc1nc2c(C(Br)=NOC(=O)O)onc2nc1[N+](=O)[O-] + hydrogen ([H][H]) = Cc1nc2c(C(Br)NOC(=O)O)onc2nc1[N+](=O)[O-] | hydrogenation of the C=N bond | -83 | -47 |
| Cc1nc2c(C(Br)=NOC(=O)O)onc2nc1[N+](=O)[O-] + chlorine (ClCl) = O=C(O)ON=C(Br)c1onc2nc([N+](=O)[O-])c(CCl)nc12 + hydrogen chloride (Cl) | chlorination of a saturated carbon | -98 | -93 |
| Cc1nc2c(C(Br)=NOC(=O)O)onc2nc1[N+](=O)[O-] + methane (C) = Cc1nc2c(C)onc2nc1[N+](=O)[O-] + O=C(O)ON=CBr | exchange of groups with methane | -1 | -16 |